## Computed conformers (isolated molecules, atoms numbered as in the SMILES, hydrogens last, machine-learned potential, ±0.1 kcal/mol)

### O/N=C\c1ccc(/C=N\C2CC2)c(CNO)c1

conformer	shape	energy above the lowest (kcal/mol)
1	H18-O1-N2-C3 180°; N2-C3-C4-C5 1°; C6-C7-C8-N9 -54°; C8-N9-C10-C11 139°; C7-C13-C14-N15 76°	0.00
2	H18-O1-N2-C3 180°; N2-C3-C4-C5 -177°; C6-C7-C8-N9 53°; C8-N9-C10-C11 -139°; C7-C13-C14-N15 -76°	0.22
3	H18-O1-N2-C3 -180°; N2-C3-C4-C5 176°; C6-C7-C8-N9 111°; C8-N9-C10-C11 -151°; C7-C13-C14-N15 -91°	0.50
4	H18-O1-N2-C3 -180°; N2-C3-C4-C5 177°; C6-C7-C8-N9 48°; C8-N9-C10-C11 156°; C7-C13-C14-N15 64°	0.91

### O/N=C\c1ccc(/C=N/O)c(S)c1

conformer	shape	energy above the lowest (kcal/mol)
1	H14-O1-N2-C3 180°; N2-C3-C4-C5 0°; C6-C7-C8-N9 -180°; C8-N9-O10-H19 -180°; C7-C11-S12-H20 0°	0.00
2	H14-O1-N2-C3 -180°; N2-C3-C4-C5 -180°; C6-C7-C8-N9 179°; C8-N9-O10-H19 -180°; C7-C11-S12-H20 1°	0.14
3	H14-O1-N2-C3 180°; N2-C3-C4-C5 3°; C6-C7-C8-N9 -10°; C8-N9-O10-H19 179°; C7-C11-S12-H20 175°	1.00
4	H14-O1-N2-C3 -180°; N2-C3-C4-C5 178°; C6-C7-C8-N9 21°; C8-N9-O10-H19 -180°; C7-C11-S12-H20 47°	1.10

### O/N=C\c1ccc(/C=N/O)cc1S

conformer	shape	energy above the lowest (kcal/mol)
1	H14-O1-N2-C3 -177°; N2-C3-C4-C5 -41°; C6-C7-C8-N9 -1°; C8-N9-O10-H19 180°; C11-C12-S13-H21 142°	0.00
2	H14-O1-N2-C3 -176°; N2-C3-C4-C5 -42°; C6-C7-C8-N9 179°; C8-N9-O10-H19 179°; C11-C12-S13-H21 143°	0.03
3	H14-O1-N2-C3 176°; N2-C3-C4-C5 35°; C6-C7-C8-N9 0°; C8-N9-O10-H19 -180°; C11-C12-S13-H21 17°	0.13
4	H14-O1-N2-C3 -176°; N2-C3-C4-C5 117°; C6-C7-C8-N9 -1°; C8-N9-O10-H19 180°; C11-C12-S13-H21 -140°	0.71